Torsional energies, calculated (isolated molecules, the rest relaxed at each angle, atoms numbered as in the SMILES, hydrogens last, from a machine-learned potential, ±0.004 eV)

CC(C)[C@@H](C)F

C1-C2-C4-C5 angle (degrees),relative energy (eV)
0,0.208
30,0.092
60,0.000
90,0.074
120,0.177
150,0.078
180,0.015
210,0.137
240,0.281
270,0.132
300,0.019
330,0.091

C#C[C@H]1C=C[C@@H](c2cccs2)C=C1

C5-C6-C7-C8 angle (degrees),relative energy (eV)
0,0.063
30,0.020
60,0.012
90,0.017
120,0.054
150,0.104
180,0.086
210,0.020
240,0.000
270,0.013
300,0.073
330,0.109

NC(=O)c1nccc(Cl)n1

N1-C2-C4-N5 angle (degrees),relative energy (eV)
0,0.001
30,0.035
60,0.135
90,0.207
120,0.138
150,0.035
180,0.000
210,0.035
240,0.138
270,0.207
300,0.135
330,0.035

C#CCC=C=CC

C2-C3-C4-C5 angle (degrees),relative energy (eV)
0,0.004
30,0.036
60,0.081
90,0.040
120,0.000
150,0.025
180,0.064
210,0.025
240,0.000
270,0.040
300,0.081
330,0.036

N#CNC(N)=S

C2-N3-C4-N5 angle (degrees),relative energy (eV)
0,0.000
30,0.048
60,0.203
90,0.402
120,0.459
150,0.294
180,0.236
210,0.294
240,0.459
270,0.402
300,0.203
330,0.048